**Vibrations of C[C@]1([Si](C)(C)C)CN[C@@]23SCC[C@H]2CC[C@H]31, C13H25NSSi (calculated, isolated molecules, harmonic)**

Frequencies (harmonic, cm-1): 44, 63, 94, 112, 139, 146, 157, 175, 185, 193, 200, 211, 222, 249, 253, 258, 276, 300, 322, 331, 357, 400, 451, 473, 481, 544, 598, 601, 639, 678, 684, 692, 699, 715, 739, 766, 768, 819, 842, 850, 859, 861, 873, 895, 914, 920, 945, 959, 970, 980, 988, 1032, 1056, 1059, 1074, 1098, 1112, 1149, 1173, 1176, 1195, 1198, 1217, 1235, 1257, 1270, 1285, 1287, 1289, 1297, 1312, 1321, 1327, 1338, 1342, 1363, 1413, 1425, 1442, 1458, 1460, 1461, 1470, 1472, 1477, 1487, 1490, 1499, 1502, 1503, 1511, 1519, 2990, 3019, 3025, 3025, 3026, 3027, 3056, 3058, 3059, 3069, 3080, 3086, 3087, 3101, 3102, 3105, 3105, 3108, 3110, 3113, 3116, 3117, 3130, 3131, 3568
Zero-point energy: 947 kJ/mol
Entropy at 298.15 K (vibrations below 60 cm^-1 counted as 60): 562.3 J/(mol K)
Rotational constants (GHz): 0.903, 0.290, 0.263